# Calculated proton affinities (isolated molecules, 298.15 K, machine-learned potential, ±1.8 kJ/mol)

## NCCNCO

ion formed	atom	proton affinity (kJ/mol)
[NH3+]CCNCO	N	953.4
NCC[NH2+]CO	N	945.3

## NCCNCS

ion formed	atom	proton affinity (kJ/mol)
NCC[NH2+]CS	N	951.8
[NH3+]CCNCS	N	947.6